Bond strengths of COc1cccc(F)n1 (computed, isolated molecules, 298.15 K, from a machine-learned potential, ±2 kJ/mol)

bond	radicals formed	bond dissociation enthalpy (kJ/mol)
C-F	COc1ccc[c]n1 + [F]	531
C-H	COc1cc[c]c(F)n1 + [H]	488
C-H	COc1[c]ccc(F)n1 + [H]	486
C-H	COc1c[c]cc(F)n1 + [H]	473
C-O	C[O] + Fc1ccc[c]n1	442
C-H	[CH2]Oc1cccc(F)n1 + [H]	413
C-O	[CH3] + [O]c1cccc(F)n1	303